## Bond dissociation enthalpies (calculated, gas phase, 298.15 K, ±0.5 kcal/mol)

### NC(=O)C(N)C(=O)NCF

bond	radicals formed	bond dissociation enthalpy (kcal/mol)
N-H	[NH]C(=O)C(N)C(=O)NCF + hydrogen atom, [H]	114.5
N-H	NC(=O)C(N)C(=O)[N]CF + hydrogen atom, [H]	112.4
C-F	[CH2]NC(=O)C(N)C(N)=O + fluorine atom, [F]	108.1
C-N	amino radical, [NH2] + NC([C]=O)C(=O)NCF	106.3
C-N	NC(=O)C(N)[C]=O + [NH]CF	103.2
C-N	[NH]C(=O)C(N)C(N)=O + [CH2]F	103.0
N-H	[NH]C(C(N)=O)C(=O)NCF + hydrogen atom, [H]	101.6
C-H	NC(=O)C(N)C(=O)N[CH]F + hydrogen atom, [H]	98.6
C-N	NC(=O)[CH]C(=O)NCF + amino radical, [NH2]	84.1
C-H	N[C](C(N)=O)C(=O)NCF + hydrogen atom, [H]	79.2
C-C	N[CH]C(N)=O + O=[C]NCF	76.6
C-C	N[C]=O + N[CH]C(=O)NCF	74.6

### NC(=O)C(N)C(=O)NCO

bond	radicals formed	bond dissociation enthalpy (kcal/mol)
N-H	[NH]C(=O)C(N)C(=O)NCO + hydrogen atom, [H]	114.5
N-H	NC(=O)C(N)C(=O)[N]CO + hydrogen atom, [H]	113.0
O-H	NC(=O)C(N)C(=O)NC[O] + hydrogen atom, [H]	107.3
C-N	amino radical, [NH2] + NC([C]=O)C(=O)NCO	106.0
C-N	NC(=O)C(N)[C]=O + [NH]CO	105.2
N-H	[NH]C(C(N)=O)C(=O)NCO + hydrogen atom, [H]	101.4
C-N	[NH]C(=O)C(N)C(N)=O + [CH2]O	99.9
C-O	[CH2]NC(=O)C(N)C(N)=O + hydroxyl radical, [OH]	91.6
C-H	NC(=O)C(N)C(=O)N[CH]O + hydrogen atom, [H]	91.6
C-N	NC(=O)[CH]C(=O)NCO + amino radical, [NH2]	83.9
C-H	N[C](C(N)=O)C(=O)NCO + hydrogen atom, [H]	78.9
C-C	N[C]=O + N[CH]C(=O)NCO	78.2
C-C	N[CH]C(N)=O + O=[C]NCO	77.0

### NC(=O)C(N)C(=O)NC[N+](=O)[O-]

bond	radicals formed	bond dissociation enthalpy (kcal/mol)
N-H	[NH]C(=O)C(N)C(=O)NC[N+](=O)[O-] + hydrogen atom, [H]	115.0
N-H	NC(=O)C(N)C(=O)[N]C[N+](=O)[O-] + hydrogen atom, [H]	114.2
C-N	amino radical, [NH2] + NC([C]=O)C(=O)NC[N+](=O)[O-]	106.6
C-N	NC(=O)C(N)[C]=O + [NH]C[N+](=O)[O-]	103.7
N-H	[NH]C(C(N)=O)C(=O)NC[N+](=O)[O-] + hydrogen atom, [H]	101.8
C-N	[NH]C(=O)C(N)C(N)=O + [CH2][N+](=O)[O-]	99.1
C-H	NC(=O)C(N)C(=O)N[CH][N+](=O)[O-] + hydrogen atom, [H]	89.4
C-N	NC(=O)[CH]C(=O)NC[N+](=O)[O-] + amino radical, [NH2]	84.0
C-H	N[C](C(N)=O)C(=O)NC[N+](=O)[O-] + hydrogen atom, [H]	79.1
C-C	N[CH]C(N)=O + O=[C]NC[N+](=O)[O-]	78.7
C-C	N[C]=O + N[CH]C(=O)NC[N+](=O)[O-]	74.2
C-N	[CH2]NC(=O)C(N)C(N)=O + O=[N+][O-]	54.4

### NC(=O)C(N)C(=O)NCc1ccccc1

bond	radicals formed	bond dissociation enthalpy (kcal/mol)
N-H	[NH]C(=O)C(N)C(=O)NCc1ccccc1 + hydrogen atom, [H]	114.1
C-H	NC(=O)C(N)C(=O)NCc1cc[c]cc1 + hydrogen atom, [H]	112.8
C-H	NC(=O)C(N)C(=O)NCc1c[c]ccc1 + hydrogen atom, [H]	112.6
C-H	NC(=O)C(N)C(=O)NCc1[c]cccc1 + hydrogen atom, [H]	112.5
N-H	NC(=O)C(N)C(=O)[N]Cc1ccccc1 + hydrogen atom, [H]	111.5
C-N	amino radical, [NH2] + NC([C]=O)C(=O)NCc1ccccc1	106.3
C-N	NC(=O)C(N)[C]=O + [NH]Cc1ccccc1	105.4
N-H	[NH]C(C(N)=O)C(=O)NCc1ccccc1 + hydrogen atom, [H]	101.4
C-C	[CH2]NC(=O)C(N)C(N)=O + phenyl radical, [c]1ccccc1	95.7
C-N	[NH]C(=O)C(N)C(N)=O + benzyl radical, [CH2]c1ccccc1	86.3
C-N	NC(=O)[CH]C(=O)NCc1ccccc1 + amino radical, [NH2]	84.2
C-H	NC(=O)C(N)C(=O)N[CH]c1ccccc1 + hydrogen atom, [H]	81.9
C-C	N[C]=O + N[CH]C(=O)NCc1ccccc1	80.3
C-H	N[C](C(N)=O)C(=O)NCc1ccccc1 + hydrogen atom, [H]	79.8
C-C	N[CH]C(N)=O + O=[C]NCc1ccccc1	76.7

### NC(=O)CNC(=O)C(N)Br

bond	radicals formed	bond dissociation enthalpy (kcal/mol)
N-H	[NH]C(=O)CNC(=O)C(N)Br + hydrogen atom, [H]	113.4
N-H	NC(=O)C[N]C(=O)C(N)Br + hydrogen atom, [H]	108.9
N-H	[NH]C(Br)C(=O)NCC(N)=O + hydrogen atom, [H]	103.4
C-N	amino radical, [NH2] + NC(Br)C(=O)NC[C]=O	101.8
C-N	[NH]CC(N)=O + NC(Br)[C]=O	99.0
C-N	[CH2]C(N)=O + [NH]C(=O)C(N)Br	94.7
C-H	N[C](Br)C(=O)NCC(N)=O + hydrogen atom, [H]	85.6
C-C	NC(=O)CN[C]=O + N[CH]Br	85.4
C-H	NC(=O)[CH]NC(=O)C(N)Br + hydrogen atom, [H]	85.3
C-N	NC(=O)CNC(=O)[CH]Br + amino radical, [NH2]	84.9
C-C	N[C]=O + [CH2]NC(=O)C(N)Br	82.0
C-Br	N[CH]C(=O)NCC(N)=O + bromine atom, [Br]	59.0

### NC(=O)CNC(=O)C(N)C(=O)O

bond	radicals formed	bond dissociation enthalpy (kcal/mol)
N-H	[NH]C(=O)CNC(=O)C(N)C(=O)O + hydrogen atom, [H]	113.9
O-H	NC(=O)CNC(=O)C(N)C([O])=O + hydrogen atom, [H]	113.7
C-O	NC(=O)CNC(=O)C(N)[C]=O + hydroxyl radical, [OH]	113.3
N-H	NC(=O)C[N]C(=O)C(N)C(=O)O + hydrogen atom, [H]	110.8
C-N	[NH]CC(N)=O + NC([C]=O)C(=O)O	102.4
N-H	[NH]C(C(=O)O)C(=O)NCC(N)=O + hydrogen atom, [H]	101.9
C-N	amino radical, [NH2] + NC(C(=O)O)C(=O)NC[C]=O	100.9
C-N	[CH2]C(N)=O + [NH]C(=O)C(N)C(=O)O	96.5
C-H	NC(=O)[CH]NC(=O)C(N)C(=O)O + hydrogen atom, [H]	92.9
C-N	NC(=O)CNC(=O)[CH]C(=O)O + amino radical, [NH2]	82.3
C-C	N[CH]C(=O)NCC(N)=O + O=[C]O	81.1
C-C	N[C]=O + [CH2]NC(=O)C(N)C(=O)O	81.0
C-H	N[C](C(=O)O)C(=O)NCC(N)=O + hydrogen atom, [H]	79.0
C-C	NC(=O)CN[C]=O + N[CH]C(=O)O	72.6